Calculated proton affinities (gas phase, 298.15 K, ±1.9 kJ/mol):

**CSC(=O)C(=O)C#N**

{"ion_formed": "CSC(=[OH+])C(=O)C#N", "atom": "O", "proton_affinity_kj_per_mol": 769.2}
{"ion_formed": "CSC(=O)C(=O)C#[NH+]", "atom": "N", "proton_affinity_kj_per_mol": 750.4}
{"ion_formed": "CSC(=O)C(=[OH+])C#N", "atom": "O", "proton_affinity_kj_per_mol": 717.9}
{"ion_formed": "C[SH+]C(=O)C(=O)C#N", "atom": "S", "proton_affinity_kj_per_mol": 710.2}

**CSC(=O)C(=O)C(=O)O**

{"ion_formed": "CSC(=[OH+])C(=O)C(=O)O", "atom": "O", "proton_affinity_kj_per_mol": 825.2}
{"ion_formed": "CSC(=O)C(=O)C(O)=[OH+]", "atom": "O", "proton_affinity_kj_per_mol": 813.1}
{"ion_formed": "CSC(=O)C(=[OH+])C(=O)O", "atom": "O", "proton_affinity_kj_per_mol": 758.3}
{"ion_formed": "C[SH+]C(=O)C(=O)C(=O)O", "atom": "S", "proton_affinity_kj_per_mol": 748.8}

**CSC(=O)C(=O)C(C)=O**

{"ion_formed": "CSC(=[OH+])C(=O)C(C)=O", "atom": "O", "proton_affinity_kj_per_mol": 841.0}
{"ion_formed": "CSC(=O)C(=[OH+])C(C)=O", "atom": "O", "proton_affinity_kj_per_mol": 774.9}
{"ion_formed": "C[SH+]C(=O)C(=O)C(C)=O", "atom": "S", "proton_affinity_kj_per_mol": 763.8}

**CSC(=O)C(=O)CF**

{"ion_formed": "CSC(=[OH+])C(=O)CF", "atom": "O", "proton_affinity_kj_per_mol": 800.3}
{"ion_formed": "CSC(=O)C(=[OH+])CF", "atom": "O", "proton_affinity_kj_per_mol": 763.0}
{"ion_formed": "C[SH+]C(=O)C(=O)CF", "atom": "S", "proton_affinity_kj_per_mol": 750.5}

**CSC(=O)C(=O)SC**

{"ion_formed": "CSC(=O)C(=[OH+])SC", "atom": "O", "proton_affinity_kj_per_mol": 806.5}
{"ion_formed": "CSC(=O)C(=O)[SH+]C", "atom": "S", "proton_affinity_kj_per_mol": 778.0}

**CSC(=O)C=O**

{"ion_formed": "CSC(=[OH+])C=O", "atom": "O", "proton_affinity_kj_per_mol": 815.7}
{"ion_formed": "CSC(=O)C=[OH+]", "atom": "O", "proton_affinity_kj_per_mol": 772.5}
{"ion_formed": "C[SH+]C(=O)C=O", "atom": "S", "proton_affinity_kj_per_mol": 761.5}

**N#CC(=O)C(=O)Br**

{"ion_formed": "[NH+]#CC(=O)C(=O)Br", "atom": "N", "proton_affinity_kj_per_mol": 711.3}
{"ion_formed": "N#CC(=O)C(=[OH+])Br", "atom": "O", "proton_affinity_kj_per_mol": 671.1}
{"ion_formed": "N#CC(=[OH+])C(=O)Br", "atom": "O", "proton_affinity_kj_per_mol": 655.4}

**N#CC(=O)C(=O)C(=O)O**

{"ion_formed": "N#CC(=O)C(=O)C(O)=[OH+]", "atom": "O", "proton_affinity_kj_per_mol": 735.0}
{"ion_formed": "[NH+]#CC(=O)C(=O)C(=O)O", "atom": "N", "proton_affinity_kj_per_mol": 728.1}
{"ion_formed": "N#CC(=O)C(=[OH+])C(=O)O", "atom": "O", "proton_affinity_kj_per_mol": 678.6}
{"ion_formed": "N#CC(=O)C(=O)C(=O)[OH2+]", "atom": "O", "proton_affinity_kj_per_mol": 642.2}